Conformers, calculated (gas phase, atoms numbered as in the SMILES, hydrogens last, machine-learned potential, ±0.4 kJ/mol)

**CC(=O)[C@]1(C#N)CCC[C@H]2C[C@@H](OC(C)C)C[C@@H]21**

{"conformer": "1", "shape": "C1-C2-C4-C5 -19°; C11-C12-O13-C14 -164°; C12-O13-C14-C15 83°; C2 on C4 axial; C5 on C4 equatorial; C11 on C10 equatorial; C17 on C18 equatorial", "delta_e_kj_per_mol": 0.0}
{"conformer": "2", "shape": "C1-C2-C4-C5 -17°; C11-C12-O13-C14 -164°; C12-O13-C14-C15 -156°; C2 on C4 axial; C5 on C4 equatorial; C11 on C10 equatorial; C17 on C18 equatorial", "delta_e_kj_per_mol": 0.0}
{"conformer": "3", "shape": "C1-C2-C4-C5 32°; C11-C12-O13-C14 -146°; C12-O13-C14-C15 172°; C2 on C4 axial; C5 on C4 equatorial; C11 on C10 equatorial; C17 on C18 equatorial", "delta_e_kj_per_mol": 2.9}
{"conformer": "4", "shape": "C1-C2-C4-C5 -19°; C11-C12-O13-C14 -96°; C12-O13-C14-C15 -170°; C2 on C4 axial; C5 on C4 equatorial; C11 on C10 equatorial; C17 on C18 equatorial", "delta_e_kj_per_mol": 4.3}
{"conformer": "5", "shape": "C1-C2-C4-C5 32°; C11-C12-O13-C14 -96°; C12-O13-C14-C15 -169°; C2 on C4 axial; C5 on C4 equatorial; C11 on C10 equatorial; C17 on C18 equatorial", "delta_e_kj_per_mol": 4.8}

**C[S@](=O)CN(C=O)C[SiH3]**

{"conformer": "1", "shape": "C1-S2-C4-N5 56°; S2-C4-N5-C6 -103°; C4-N5-C6-O7 2°; C4-N5-C8-Si9 77°", "delta_e_kj_per_mol": 0.0}
{"conformer": "2", "shape": "C1-S2-C4-N5 58°; S2-C4-N5-C6 -104°; C4-N5-C6-O7 4°; C4-N5-C8-Si9 -159°", "delta_e_kj_per_mol": 1.0}
{"conformer": "3", "shape": "C1-S2-C4-N5 65°; S2-C4-N5-C6 -104°; C4-N5-C6-O7 176°; C4-N5-C8-Si9 -116°", "delta_e_kj_per_mol": 3.4}
{"conformer": "4", "shape": "C1-S2-C4-N5 179°; S2-C4-N5-C6 95°; C4-N5-C6-O7 2°; C4-N5-C8-Si9 -78°", "delta_e_kj_per_mol": 5.5}
{"conformer": "5", "shape": "C1-S2-C4-N5 53°; S2-C4-N5-C6 -105°; C4-N5-C6-O7 179°; C4-N5-C8-Si9 87°", "delta_e_kj_per_mol": 6.9}

**N=CCCC(=O)O**

{"conformer": "1", "shape": "N1-C2-C3-C4 -4°; C2-C3-C4-C5 -70°; C3-C4-C5-O6 -21°; C4-C5-O7-H14 178°", "delta_e_kj_per_mol": 0.0}
{"conformer": "2", "shape": "N1-C2-C3-C4 10°; C2-C3-C4-C5 -78°; C3-C4-C5-O6 -109°; C4-C5-O7-H14 -5°; hydrogen bond O7-H···N1 1.82 Å", "delta_e_kj_per_mol": 1.1}
{"conformer": "3", "shape": "N1-C2-C3-C4 -1°; C2-C3-C4-C5 -180°; C3-C4-C5-O6 0°; C4-C5-O7-H14 180°", "delta_e_kj_per_mol": 1.8}
{"conformer": "4", "shape": "N1-C2-C3-C4 -111°; C2-C3-C4-C5 -68°; C3-C4-C5-O6 -5°; C4-C5-O7-H14 179°", "delta_e_kj_per_mol": 5.6}
{"conformer": "5", "shape": "N1-C2-C3-C4 0°; C2-C3-C4-C5 -64°; C3-C4-C5-O6 155°; C4-C5-O7-H14 -179°", "delta_e_kj_per_mol": 6.1}

**CN(C)[C@H]1C[C@H]1C[C@H]1CCC[C@H]1C(C)(C)C**

{"conformer": "1", "shape": "C1-N2-C4-C5 -158°; C5-C6-C7-C8 -94°; C6-C7-C8-C9 58°; C11-C12-C13-C14 49°", "delta_e_kj_per_mol": 0.0}
{"conformer": "2", "shape": "C1-N2-C4-C5 73°; C5-C6-C7-C8 166°; C6-C7-C8-C9 67°; C11-C12-C13-C14 168°", "delta_e_kj_per_mol": 0.3}
{"conformer": "3", "shape": "C1-N2-C4-C5 81°; C5-C6-C7-C8 -69°; C6-C7-C8-C9 148°; C11-C12-C13-C14 54°", "delta_e_kj_per_mol": 7.7}

**CN(C)[C@H]1C[C@H]1C[C@H]1CCC[C@@H]1C(C)(C)C**

{"conformer": "1", "shape": "C1-N2-C4-C5 -166°; C5-C6-C7-C8 164°; C6-C7-C8-C9 61°; C11-C12-C13-C14 65°", "delta_e_kj_per_mol": 0.0}
{"conformer": "2", "shape": "C1-N2-C4-C5 -169°; C5-C6-C7-C8 160°; C6-C7-C8-C9 68°; C11-C12-C13-C14 174°", "delta_e_kj_per_mol": 0.5}
{"conformer": "3", "shape": "C1-N2-C4-C5 -156°; C5-C6-C7-C8 -86°; C6-C7-C8-C9 66°; C11-C12-C13-C14 -54°", "delta_e_kj_per_mol": 1.1}
{"conformer": "4", "shape": "C1-N2-C4-C5 -157°; C5-C6-C7-C8 -91°; C6-C7-C8-C9 -54°; C11-C12-C13-C14 59°", "delta_e_kj_per_mol": 5.1}
{"conformer": "5", "shape": "C1-N2-C4-C5 -156°; C5-C6-C7-C8 -79°; C6-C7-C8-C9 171°; C11-C12-C13-C14 -178°", "delta_e_kj_per_mol": 6.5}

**CN(C)[C@H]1C[C@H]1C[C@@H]1CCC[C@H]1C(C)(C)C**

{"conformer": "1", "shape": "C1-N2-C4-C5 -156°; C5-C6-C7-C8 -76°; C6-C7-C8-C9 -73°; C11-C12-C13-C14 -176°", "delta_e_kj_per_mol": 0.0}
{"conformer": "2", "shape": "C1-N2-C4-C5 76°; C5-C6-C7-C8 169°; C6-C7-C8-C9 -176°; C11-C12-C13-C14 -54°", "delta_e_kj_per_mol": 4.5}
{"conformer": "3", "shape": "C1-N2-C4-C5 -158°; C5-C6-C7-C8 -93°; C6-C7-C8-C9 -174°; C11-C12-C13-C14 66°", "delta_e_kj_per_mol": 4.6}
{"conformer": "4", "shape": "C1-N2-C4-C5 80°; C5-C6-C7-C8 -91°; C6-C7-C8-C9 55°; C11-C12-C13-C14 63°", "delta_e_kj_per_mol": 6.4}
{"conformer": "5", "shape": "C1-N2-C4-C5 -155°; C5-C6-C7-C8 -75°; C6-C7-C8-C9 -55°; C11-C12-C13-C14 -42°", "delta_e_kj_per_mol": 7.8}